Tautomers, computed (isolated molecules, 298.15 K, machine-learned potential, ±0.4 kcal/mol)

tautomer A: tautomer B; ΔH (A to B) (kcal/mol); ΔG (A to B) (kcal/mol)
CC(C)C(O)CC=O: CC(C)C(O)C=CO; 7.6; 7.9